# Calculated bonds broken and formed (isolated molecules, 298.15 K, bond dissociation enthalpies in kcal/mol, ±0.5 kcal/mol)

O=Cc1nnon1 + hydrogen chloride, Cl -> O=C(Cl)c1nnon1 + hydrogen, [H][H]; broken C-H in O=Cc1nnon1 92.8, Cl-H in hydrogen chloride, Cl 103.0; formed C-Cl in O=C(Cl)c1nnon1 82.6, H-H in hydrogen, [H][H] 104.1; ΔH 195.8 - 186.7 = 9.1 kcal/mol

NC(=O)CNC(=O)CS + water, O -> NC(=O)CNC(=O)O + methanethiol, CS; broken C-C in NC(=O)CNC(=O)CS 83.0, O-H in water, O 118.6; formed C-O in NC(=O)CNC(=O)O 109.7, C-H in methanethiol, CS 94.8; ΔH 201.6 - 204.5 = -2.9 kcal/mol